Computed proton affinities (isolated molecules, 298.15 K, ±2 kJ/mol):

**CC(=O)CCCF**

ion formed: atom; proton affinity (kJ/mol)
CC(=[OH+])CCCF: O; 851

**CC(=O)CCCOP(=O)(O)O**

CC(=O)CCCOP(O)(O)=[OH+]: O; 912